Electron affinities of radicals, computed (isolated molecules, 298.15 K, machine-learned potential, ±2 kJ/mol):

radical: anion | electron affinity (kJ/mol)
[CH2]C(=O)c1nccc(C(C)C)n1: [CH2-]C(=O)c1nccc(C(C)C)n1 | 191
[CH2]C(=O)Oc1cc2ccc(C=C)cc2o1: C=Cc1ccc2cc(OC([CH2-])=O)oc2c1 | 251